Computed conformers (isolated molecules, atoms numbered as in the SMILES, hydrogens last, from a machine-learned potential, ±0.4 kJ/mol):

CC(C)(C)[C@H]1CCC[C@@H]2OC[C@@H]2C1:

conformer	shape	relative energy (kJ/mol)
1	C1-C2-C5-C6 54°	0.00
2	C1-C2-C5-C6 50°	4.85
3	C1-C2-C5-C6 -175°	9.15
4	C1-C2-C5-C6 -75°	17.36

CC(C)(C)[C@H]1CCC[C@H]2OCCCC[C@@H]21:

conformer	shape	relative energy (kJ/mol)
1	C1-C2-C5-C6 149°; C2 on C5 equatorial; O10 on C9 equatorial; C14 on C15 equatorial	0.00
2	C1-C2-C5-C6 -173°	7.26
3	C1-C2-C5-C6 65°	11.45
4	C1-C2-C5-C6 157°; C2 on C5 equatorial; O10 on C9 equatorial; C14 on C15 equatorial	12.41

CC(C)(C)[C@H]1CCC[C@@H]2OCCCC[C@H]12:

conformer	shape	relative energy (kJ/mol)
1	C1-C2-C5-C6 156°; C2 on C5 equatorial; O10 on C9 axial; C14 on C15 equatorial	0.00
2	C1-C2-C5-C6 67°	0.66
3	C1-C2-C5-C6 159°; C2 on C5 equatorial; O10 on C9 axial; C14 on C15 equatorial	13.85